Conformers, computed (isolated molecules, atoms numbered as in the SMILES, hydrogens last, ±0.4 kJ/mol):

C=CCOC(=O)NCC(F)(F)F:

conformer,shape,relative energy (kJ/mol)
1,C1-C2-C3-O4 119°; C2-C3-O4-C5 80°; C3-O4-C5-O6 1°; O4-C5-N7-C8 175°; C5-N7-C8-C9 -102°,0.00
2,C1-C2-C3-O4 -124°; C2-C3-O4-C5 -177°; C3-O4-C5-O6 0°; O4-C5-N7-C8 -174°; C5-N7-C8-C9 100°,1.39
3,C1-C2-C3-O4 123°; C2-C3-O4-C5 174°; C3-O4-C5-O6 -1°; O4-C5-N7-C8 -172°; C5-N7-C8-C9 98°,1.45
4,C1-C2-C3-O4 0°; C2-C3-O4-C5 -90°; C3-O4-C5-O6 -4°; O4-C5-N7-C8 171°; C5-N7-C8-C9 -98°,1.71
5,C1-C2-C3-O4 0°; C2-C3-O4-C5 -176°; C3-O4-C5-O6 1°; O4-C5-N7-C8 172°; C5-N7-C8-C9 -98°,1.99

C=CCOC(=O)NCN:

conformer,shape,relative energy (kJ/mol)
1,C1-C2-C3-O4 -1°; C2-C3-O4-C5 174°; C3-O4-C5-O6 -1°; O4-C5-N7-C8 172°; C5-N7-C8-N9 -67°,0.00
2,C1-C2-C3-O4 -118°; C2-C3-O4-C5 -80°; C3-O4-C5-O6 -1°; O4-C5-N7-C8 168°; C5-N7-C8-N9 -74°,3.34
3,C1-C2-C3-O4 124°; C2-C3-O4-C5 170°; C3-O4-C5-O6 -1°; O4-C5-N7-C8 167°; C5-N7-C8-N9 -73°,4.77
4,C1-C2-C3-O4 -1°; C2-C3-O4-C5 175°; C3-O4-C5-O6 0°; O4-C5-N7-C8 167°; C5-N7-C8-N9 -73°,4.91
5,C1-C2-C3-O4 -125°; C2-C3-O4-C5 -176°; C3-O4-C5-O6 -2°; O4-C5-N7-C8 8°; C5-N7-C8-N9 69°,5.28

C=CCOC(=O)NCS:

conformer,shape,relative energy (kJ/mol)
1,C1-C2-C3-O4 -125°; C2-C3-O4-C5 -176°; C3-O4-C5-O6 0°; O4-C5-N7-C8 -169°; C5-N7-C8-S9 72°,0.00
2,C1-C2-C3-O4 -1°; C2-C3-O4-C5 179°; C3-O4-C5-O6 0°; O4-C5-N7-C8 -168°; C5-N7-C8-S9 74°,0.32
3,C1-C2-C3-O4 0°; C2-C3-O4-C5 -177°; C3-O4-C5-O6 1°; O4-C5-N7-C8 -14°; C5-N7-C8-S9 -73°,6.31
4,C1-C2-C3-O4 123°; C2-C3-O4-C5 176°; C3-O4-C5-O6 1°; O4-C5-N7-C8 -15°; C5-N7-C8-S9 -73°,6.88

C=CCOC(=O)NCSC:

conformer,shape,relative energy (kJ/mol)
1,C1-C2-C3-O4 126°; C2-C3-O4-C5 176°; C3-O4-C5-O6 3°; O4-C5-N7-C8 -169°; C5-N7-C8-S9 101°,0.00
2,C1-C2-C3-O4 -124°; C2-C3-O4-C5 -172°; C3-O4-C5-O6 2°; O4-C5-N7-C8 -170°; C5-N7-C8-S9 100°,0.13
3,C1-C2-C3-O4 2°; C2-C3-O4-C5 -175°; C3-O4-C5-O6 2°; O4-C5-N7-C8 -168°; C5-N7-C8-S9 101°,0.38

C=CCOC(=O)NC[N+](=O)[O-]:

conformer,shape,relative energy (kJ/mol)
1,C1-C2-C3-O4 116°; C2-C3-O4-C5 80°; C3-O4-C5-O6 0°; O4-C5-N7-C8 -166°; C5-N7-C8-N9 76°,0.00
2,C1-C2-C3-O4 -124°; C2-C3-O4-C5 -177°; C3-O4-C5-O6 1°; O4-C5-N7-C8 166°; C5-N7-C8-N9 -76°,1.15
3,C1-C2-C3-O4 0°; C2-C3-O4-C5 -180°; C3-O4-C5-O6 1°; O4-C5-N7-C8 166°; C5-N7-C8-N9 -75°,1.94
4,C1-C2-C3-O4 6°; C2-C3-O4-C5 -169°; C3-O4-C5-O6 0°; O4-C5-N7-C8 -13°; C5-N7-C8-N9 -66°,6.61

CC(=O)CNC(=O)OCC(=O)O:

conformer,shape,relative energy (kJ/mol)
1,C1-C2-C4-N5 178°; C2-C4-N5-C6 -178°; C4-N5-C6-O7 3°; N5-C6-O8-C9 175°; C6-O8-C9-C10 -73°,0.00
2,C1-C2-C4-N5 180°; C2-C4-N5-C6 -176°; C4-N5-C6-O7 -4°; N5-C6-O8-C9 170°; C6-O8-C9-C10 82°; hydrogen bond O12-H···O7 1.76 Å,3.40
3,C1-C2-C4-N5 22°; C2-C4-N5-C6 -87°; C4-N5-C6-O7 -6°; N5-C6-O8-C9 -172°; C6-O8-C9-C10 71°,4.10
4,C1-C2-C4-N5 169°; C2-C4-N5-C6 -80°; C4-N5-C6-O7 -16°; N5-C6-O8-C9 174°; C6-O8-C9-C10 -74°,4.70
5,C1-C2-C4-N5 -180°; C2-C4-N5-C6 -180°; C4-N5-C6-O7 0°; N5-C6-O8-C9 180°; C6-O8-C9-C10 180°,8.23